# Conformers, calculated (isolated molecules, atoms numbered as in the SMILES, hydrogens last, ±0.004 eV)

## C=C(C)COP(OC)OC

conformer: shape | ΔE (eV)
1: C1-C2-C4-O5 0°; C2-C4-O5-P6 -126°; C4-O5-P6-O7 47°; O5-P6-O7-C8 84°; O5-P6-O9-C10 178° | 0.000
2: C1-C2-C4-O5 1°; C2-C4-O5-P6 146°; C4-O5-P6-O7 94°; O5-P6-O7-C8 52°; O5-P6-O9-C10 73° | 0.002
3: C1-C2-C4-O5 127°; C2-C4-O5-P6 146°; C4-O5-P6-O7 91°; O5-P6-O7-C8 52°; O5-P6-O9-C10 72° | 0.003
4: C1-C2-C4-O5 -125°; C2-C4-O5-P6 -152°; C4-O5-P6-O7 -46°; O5-P6-O7-C8 178°; O5-P6-O9-C10 87° | 0.005
5: C1-C2-C4-O5 -4°; C2-C4-O5-P6 161°; C4-O5-P6-O7 178°; O5-P6-O7-C8 -46°; O5-P6-O9-C10 -174° | 0.011

## CCCOP(OC)OC

1: C1-C2-C3-O4 -63°; C2-C3-O4-P5 154°; C3-O4-P5-O6 -52°; O4-P5-O6-C7 -87°; O4-P5-O8-C9 -177° | 0.000
2: C1-C2-C3-O4 176°; C2-C3-O4-P5 95°; C3-O4-P5-O6 167°; O4-P5-O6-C7 -72°; O4-P5-O8-C9 -51° | 0.006
3: C1-C2-C3-O4 63°; C2-C3-O4-P5 -164°; C3-O4-P5-O6 -74°; O4-P5-O6-C7 175°; O4-P5-O8-C9 46° | 0.008
4: C1-C2-C3-O4 64°; C2-C3-O4-P5 170°; C3-O4-P5-O6 76°; O4-P5-O6-C7 -174°; O4-P5-O8-C9 -44° | 0.009
5: C1-C2-C3-O4 -62°; C2-C3-O4-P5 -176°; C3-O4-P5-O6 174°; O4-P5-O6-C7 -74°; O4-P5-O8-C9 -51° | 0.011

## COP(OC)OCBr

1: C1-O2-P3-O4 -45°; O2-P3-O4-C5 176°; O2-P3-O6-C7 119°; P3-O6-C7-Br8 91° | 0.000
2: C1-O2-P3-O4 99°; O2-P3-O4-C5 50°; O2-P3-O6-C7 56°; P3-O6-C7-Br8 64° | 0.026
3: C1-O2-P3-O4 171°; O2-P3-O4-C5 -72°; O2-P3-O6-C7 -45°; P3-O6-C7-Br8 102° | 0.031
4: C1-O2-P3-O4 -44°; O2-P3-O4-C5 -83°; O2-P3-O6-C7 90°; P3-O6-C7-Br8 86° | 0.086

## COP(OC)OCC(C)=O

1: C1-O2-P3-O4 71°; O2-P3-O4-C5 -173°; O2-P3-O6-C7 -47°; P3-O6-C7-C8 101°; O6-C7-C8-C9 10° | 0.000
2: C1-O2-P3-O4 92°; O2-P3-O4-C5 52°; O2-P3-O6-C7 72°; P3-O6-C7-C8 -108°; O6-C7-C8-C9 -10° | 0.007
3: C1-O2-P3-O4 90°; O2-P3-O4-C5 52°; O2-P3-O6-C7 72°; P3-O6-C7-C8 163°; O6-C7-C8-C9 -5° | 0.030
4: C1-O2-P3-O4 -177°; O2-P3-O4-C5 -161°; O2-P3-O6-C7 -54°; P3-O6-C7-C8 -94°; O6-C7-C8-C9 174° | 0.034

## COP(OC)OCC(F)(F)F

1: C1-O2-P3-O4 -173°; O2-P3-O4-C5 74°; O2-P3-O6-C7 49°; P3-O6-C7-C8 -136°; O6-C7-C8-F9 -179° | 0.000
2: C1-O2-P3-O4 -175°; O2-P3-O4-C5 45°; O2-P3-O6-C7 152°; P3-O6-C7-C8 -114°; O6-C7-C8-F9 -179° | 0.005
3: C1-O2-P3-O4 51°; O2-P3-O4-C5 88°; O2-P3-O6-C7 175°; P3-O6-C7-C8 166°; O6-C7-C8-F9 179° | 0.041
4: C1-O2-P3-O4 -172°; O2-P3-O4-C5 75°; O2-P3-O6-C7 51°; P3-O6-C7-C8 133°; O6-C7-C8-F9 179° | 0.054

## COP(OC)OCC1CC1

1: C1-O2-P3-O4 72°; O2-P3-O4-C5 -169°; O2-P3-O6-C7 -47°; P3-O6-C7-C8 -120°; O6-C7-C8-C9 89° | 0.000
2: C1-O2-P3-O4 54°; O2-P3-O4-C5 86°; O2-P3-O6-C7 178°; P3-O6-C7-C8 168°; O6-C7-C8-C9 81° | 0.016
3: C1-O2-P3-O4 53°; O2-P3-O4-C5 85°; O2-P3-O6-C7 179°; P3-O6-C7-C8 165°; O6-C7-C8-C9 -153° | 0.023
4: C1-O2-P3-O4 -171°; O2-P3-O4-C5 72°; O2-P3-O6-C7 54°; P3-O6-C7-C8 -160°; O6-C7-C8-C9 -81° | 0.023
5: C1-O2-P3-O4 -46°; O2-P3-O4-C5 177°; O2-P3-O6-C7 92°; P3-O6-C7-C8 133°; O6-C7-C8-C9 -40° | 0.024